# Deprotonation enthalpies of NCC(N)[N+](=O)[O-] (computed, isolated molecules, 298.15 K, from a machine-learned potential, ±0.4 kcal/mol)

ion formed: atom; deprotonation enthalpy (kcal/mol)
NC[C-](N)[N+](=O)[O-]: C; 356.2
[NH-]CC(N)[N+](=O)[O-]: N; 376.2